# Geometry, computed (gas phase, Å, at the energy minimum)

20
C6H12OS
C -1.757 -1.591 -0.526
C 1.215 0.622 0.869
H -0.631 -2.361 -2.212
H 2.123 0.921 0.337
C -0.762 -1.426 -1.669
C 0.794 1.752 1.794
H 1.450 -0.256 1.475
C 0.161 0.253 -0.159
H -0.033 1.117 -0.798
H -0.416 2.856 0.744
S -1.426 -0.220 0.634
H 0.959 -1.723 -0.410
H -0.048 1.433 2.413
H -1.132 -0.676 -2.371
H 1.616 2.007 2.460
H 1.277 -0.648 -1.778
H -1.603 -2.534 -0.004
O 0.473 2.945 1.092
H -2.791 -1.537 -0.856
C 0.531 -0.935 -1.036
SMILES: OCC[C@H]1CCCS1

30
C9H16N2O3
O -0.499 -0.645 2.563
C 0.585 0.309 -2.591
H 1.449 2.403 0.027
C 1.538 -0.677 3.815
H 1.009 -0.338 4.702
C 0.690 -0.375 2.606
H -3.635 0.147 -0.014
H -3.707 -1.521 0.614
O -2.092 -1.140 -0.524
C 1.414 1.463 -0.525
C -1.578 -0.407 -1.519
N 1.335 0.225 1.566
H 1.571 -0.080 -2.851
H 2.519 -0.208 3.774
H -4.085 -1.179 -1.101
H 2.440 1.114 -0.672
H -0.333 0.792 0.539
C -0.091 -0.720 -1.697
H -0.056 -1.700 -2.178
H 0.138 -1.505 0.156
O -2.222 0.368 -2.180
H 2.340 0.242 1.575
N 0.628 -0.838 -0.430
H 1.660 -1.756 3.891
C 0.675 0.428 0.301
C 0.731 1.647 -1.875
C -3.475 -0.903 -0.244
H -0.257 2.085 -1.728
H 0.011 0.427 -3.507
H 1.300 2.342 -2.493
SMILES: COC(=O)[C@H]1CCC[C@H](NC(C)=O)N1

26
C9H14O2S
C -0.823 0.460 2.217
O -1.180 -1.729 -2.006
H -0.109 -0.772 -0.065
O -1.129 0.007 -3.789
C 0.453 0.270 -1.773
C 0.804 -1.710 -3.674
C 1.739 0.346 1.738
H -2.064 2.206 2.147
H 0.944 1.098 -2.267
C 0.439 0.082 -0.452
H 1.360 -2.307 -2.958
H 1.685 -0.730 1.816
H 1.566 1.845 0.106
C 1.089 0.966 0.515
H -0.017 -1.212 3.223
H -1.859 -1.156 3.079
H -2.008 1.299 0.644
H 0.576 2.118 2.304
S -0.448 -0.801 -2.820
H 0.281 -2.347 -4.384
H -2.952 0.681 2.007
C 0.476 1.115 1.905
C -2.035 1.197 1.731
H 2.663 0.786 2.079
C -0.901 -0.698 2.873
H 1.452 -1.014 -4.200
SMILES: C=C(C)[C@H]1C[C@H]1/C=C/S(C)(=O)=O